# Bonds broken and formed, calculated (isolated molecules, 298.15 K, bond dissociation enthalpies in kJ/mol, from a machine-learned potential, ±1.8 kJ/mol)

COCON=O + N -> CN + O=NOCO: ΔH 5.1 kJ/mol
  broken: C-O in COCON=O 352.0, N-H in N 448.6
  formed: C-N in CN 352.4, O-H in O=NOCO 443.1